Bonds broken and formed, calculated (gas phase, 298.15 K, bond dissociation enthalpies in kJ/mol, from a machine-learned potential, ±3 kJ/mol):

CC(C)(C)c1ccc2nc(S(C)(=O)=O)[nH]c2c1 + chlorine (ClCl) -> CC(C)(CCl)c1ccc2nc(S(C)(=O)=O)[nH]c2c1 + hydrogen chloride (Cl); broken C-H in CC(C)(C)c1ccc2nc(S(C)(=O)=O)[nH]c2c1 428.4, Cl-Cl in chlorine (ClCl) 242.0; formed C-Cl in CC(C)(CCl)c1ccc2nc(S(C)(=O)=O)[nH]c2c1 357.4, H-Cl in hydrogen chloride (Cl) 431.1; ΔH 670.4 - 788.5 = -118.1 kJ/mol